# Geometry, computed (isolated molecules, Å, at the energy minimum)

22
C11H9FO
H -2.5592 -2.0504 -0.8043
C -0.4081 0.0686 0.7783
C 0.0270 -0.8020 1.7790
H 0.7541 -0.4596 2.5038
H -1.6730 0.2749 -0.9402
C -1.3840 -2.5161 0.9164
C 1.8050 0.8926 -1.2394
C -0.4585 -2.1011 1.8574
C -1.3374 -0.3875 -0.1539
O 2.5386 1.6907 0.8771
H -0.4324 2.0698 0.0189
C 1.5913 1.4068 0.1837
H 0.1923 1.9354 1.6757
C -1.8355 -1.6852 -0.0910
C 0.1352 1.9727 -3.0119
F -1.8608 -3.7695 0.9861
H 2.8411 1.0886 -1.5061
C 0.8926 1.4750 -2.2177
H -0.1348 -2.7832 2.6291
H 1.6619 -0.1909 -1.2147
H -0.5222 2.4085 -3.7229
C 0.1666 1.4620 0.6965
SMILES: C#CCC(=O)Cc1ccc(F)cc1